Bond dissociation enthalpy by substituent, computed (gas phase, 298.15 K, ±0.6 kcal/mol):

| substituent | molecule | product | bond dissociation enthalpy (kcal/mol) |
| --- | --- | --- | --- |
| H | C[Si](C)(C)C(=O)CC=O | C[Si](C)(C)[C]=O + [CH2]C=O | 66.7 |
| methylsulfonyl | C[Si](C)(C)C(=O)CC(=O)S(C)(=O)=O | C[Si](C)(C)[C]=O + [CH2]C(=O)S(C)(=O)=O | 68.3 |
| methoxymethyl | COCC(=O)CC(=O)[Si](C)(C)C | [CH2]C(=O)COC + C[Si](C)(C)[C]=O | 68.5 |
| bromo | C[Si](C)(C)C(=O)CC(=O)Br | C[Si](C)(C)[C]=O + [CH2]C(=O)Br | 68.7 |
| fluoro | C[Si](C)(C)C(=O)CC(=O)F | C[Si](C)(C)[C]=O + [CH2]C(=O)F | 69.2 |
| allyl | C=CCC(=O)CC(=O)[Si](C)(C)C | [CH2]C(=O)CC=C + C[Si](C)(C)[C]=O | 69.4 |
| hydroxy | C[Si](C)(C)C(=O)CC(=O)O | C[Si](C)(C)[C]=O + [CH2]C(=O)O | 70.0 |
| methylsulfinyl | CS(=O)C(=O)CC(=O)[Si](C)(C)C | [CH2]C(=O)S(C)=O + C[Si](C)(C)[C]=O | 71.3 |

| substituent | molecule | product | bond dissociation enthalpy (kcal/mol) |
| --- | --- | --- | --- |
| phenyl | Clc1ccc(COCOCc2ccccc2)cc1 | Clc1ccc(COCO[CH]c2ccccc2)cc1 + [H] | 85.4 |
| ethynyl | C#CCOCOCc1ccc(Cl)cc1 | C#C[CH]OCOCc1ccc(Cl)cc1 + [H] | 86.2 |
| silyl | [SiH3]COCOCc1ccc(Cl)cc1 | [SiH3][CH]OCOCc1ccc(Cl)cc1 + [H] | 91.1 |
| cyclobutyl | Clc1ccc(COCOCC2CCC2)cc1 | Clc1ccc(COCO[CH]C2CCC2)cc1 + [H] | 95.0 |
| H | COCOCc1ccc(Cl)cc1 | [CH2]OCOCc1ccc(Cl)cc1 + [H] | 97.0 |
| trifluoromethoxy | FC(F)(F)OCOCOCc1ccc(Cl)cc1 | FC(F)(F)O[CH]OCOCc1ccc(Cl)cc1 + [H] | 99.5 |
| fluoro | FCOCOCc1ccc(Cl)cc1 | F[CH]OCOCc1ccc(Cl)cc1 + [H] | 101.0 |

| substituent | molecule | product | bond dissociation enthalpy (kcal/mol) |
| --- | --- | --- | --- |
| acetyl | CC(=O)NC1CCN(C(C)=O)C(=O)C1 | CC(=O)NC1[CH]CN(C(C)=O)C(=O)C1 + [H] | 98.9 |
| carbamoyl | CC(=O)NC1CCN(C(N)=O)C(=O)C1 | CC(=O)NC1[CH]CN(C(N)=O)C(=O)C1 + [H] | 99.1 |
| carboxy | CC(=O)NC1CCN(C(=O)O)C(=O)C1 | CC(=O)NC1[CH]CN(C(=O)O)C(=O)C1 + [H] | 99.3 |
| methoxycarbonyl | COC(=O)N1CCC(NC(C)=O)CC1=O | COC(=O)N1C[CH]C(NC(C)=O)CC1=O + [H] | 99.7 |
| formyl | CC(=O)NC1CCN(C=O)C(=O)C1 | CC(=O)NC1[CH]CN(C=O)C(=O)C1 + [H] | 99.7 |
| methylthio | CSN1CCC(NC(C)=O)CC1=O | CSN1C[CH]C(NC(C)=O)CC1=O + [H] | 100.2 |
| tert-butyl | CC(=O)NC1CCN(C(C)(C)C)C(=O)C1 | CC(=O)NC1[CH]CN(C(C)(C)C)C(=O)C1 + [H] | 100.3 |
| methylsulfonyl | CC(=O)NC1CCN(S(C)(=O)=O)C(=O)C1 | CC(=O)NC1[CH]CN(S(C)(=O)=O)C(=O)C1 + [H] | 100.4 |
| dimethylamino | CC(=O)NC1CCN(N(C)C)C(=O)C1 | CC(=O)NC1[CH]CN(N(C)C)C(=O)C1 + [H] | 100.8 |
| H | CC(=O)NC1CCNC(=O)C1 | CC(=O)NC1[CH]CNC(=O)C1 + [H] | 101.0 |
| mercapto | CC(=O)NC1CCN(S)C(=O)C1 | CC(=O)NC1[CH]CN(S)C(=O)C1 + [H] | 101.1 |
| hydroxymethyl | CC(=O)NC1CCN(CO)C(=O)C1 | CC(=O)NC1[CH]CN(CO)C(=O)C1 + [H] | 101.2 |
| hydroxy | CC(=O)NC1CCN(O)C(=O)C1 | CC(=O)NC1[CH]CN(O)C(=O)C1 + [H] | 101.3 |
| amino | CC(=O)NC1CCN(N)C(=O)C1 | CC(=O)NC1[CH]CN(N)C(=O)C1 + [H] | 101.3 |
| trifluoromethyl | CC(=O)NC1CCN(C(F)(F)F)C(=O)C1 | CC(=O)NC1[CH]CN(C(F)(F)F)C(=O)C1 + [H] | 101.3 |
| cyclopropyl | CC(=O)NC1CCN(C2CC2)C(=O)C1 | CC(=O)NC1[CH]CN(C2CC2)C(=O)C1 + [H] | 101.5 |
| bromo | CC(=O)NC1CCN(Br)C(=O)C1 | CC(=O)NC1[CH]CN(Br)C(=O)C1 + [H] | 101.5 |
| acetoxy | CC(=O)NC1CCN(OC(C)=O)C(=O)C1 | CC(=O)NC1[CH]CN(OC(C)=O)C(=O)C1 + [H] | 101.6 |
| cyano | CC(=O)NC1CCN(C#N)C(=O)C1 | CC(=O)NC1[CH]CN(C#N)C(=O)C1 + [H] | 101.6 |
| nitro | CC(=O)NC1CCN([N+](=O)[O-])C(=O)C1 | CC(=O)NC1[CH]CN([N+](=O)[O-])C(=O)C1 + [H] | 101.8 |